Conformers, computed (gas phase, atoms numbered as in the SMILES, hydrogens last, ±0.1 kcal/mol):

CC[C@@H]1OCS[C@@H]2C[C@H](CC(=O)c3ncccn3)[C@@]12C(N)=O:

| conformer | shape | relative energy (kcal/mol) |
| --- | --- | --- |
| 1 | C1-C2-C3-O4 -64°; C8-C9-C10-C11 169°; C9-C10-C11-O12 -4°; C10-C11-C13-N14 21°; C9-C19-C20-N21 167°; C2 on C3 equatorial; C8 on C7 equatorial; C9 on C19 equatorial; C20 on C19 axial; hydrogen bond N21-H···O4 1.95 Å | 0.00 |
| 2 | C1-C2-C3-O4 -178°; C8-C9-C10-C11 71°; C9-C10-C11-O12 5°; C10-C11-C13-N14 -180°; C9-C19-C20-N21 -107°; C2 on C3 equatorial; C8 on C7 equatorial; C9 on C19 equatorial; C20 on C19 axial | 0.47 |
| 3 | C1-C2-C3-O4 38°; C8-C9-C10-C11 -171°; C9-C10-C11-O12 -39°; C10-C11-C13-N14 -156°; C9-C19-C20-N21 -121°; C2 on C3 equatorial; C8 on C7 equatorial; C9 on C19 equatorial; C20 on C19 axial | 0.92 |
| 4 | C1-C2-C3-O4 -67°; C8-C9-C10-C11 -46°; C9-C10-C11-O12 46°; C10-C11-C13-N14 165°; C9-C19-C20-N21 -113°; C2 on C3 equatorial; C8 on C7 equatorial; C9 on C19 equatorial; C20 on C19 axial | 1.01 |
| 5 | C1-C2-C3-O4 -165°; C8-C9-C10-C11 77°; C9-C10-C11-O12 0°; C10-C11-C13-N14 173°; C9-C19-C20-N21 162°; C2 on C3 equatorial; C8 on C7 equatorial; C9 on C19 equatorial; C20 on C19 axial; hydrogen bond N21-H···O4 1.96 Å | 1.58 |

CC[C@@H]1OCS[C@@H]2C[C@H](CC(=O)c3ncccn3)[C@]12C(N)=O:

| conformer | shape | relative energy (kcal/mol) |
| --- | --- | --- |
| 1 | C1-C2-C3-O4 -69°; C8-C9-C10-C11 174°; C9-C10-C11-O12 -7°; C10-C11-C13-N14 9°; C9-C19-C20-N21 -29°; hydrogen bond N21-H···O12 1.93 Å | 0.00 |
| 2 | C1-C2-C3-O4 -71°; C8-C9-C10-C11 175°; C9-C10-C11-O12 -9°; C10-C11-C13-N14 -167°; C9-C19-C20-N21 -27°; hydrogen bond N21-H···O12 1.93 Å | 0.00 |
| 3 | C1-C2-C3-O4 -178°; C8-C9-C10-C11 176°; C9-C10-C11-O12 -11°; C10-C11-C13-N14 -177°; C9-C19-C20-N21 -14°; hydrogen bond N21-H···O12 2.00 Å | 1.73 |
| 4 | C1-C2-C3-O4 -69°; C8-C9-C10-C11 64°; C9-C10-C11-O12 -103°; C10-C11-C13-N14 19°; C9-C19-C20-N21 157° | 3.21 |
| 5 | C1-C2-C3-O4 -68°; C8-C9-C10-C11 70°; C9-C10-C11-O12 6°; C10-C11-C13-N14 -4°; C9-C19-C20-N21 -26° | 5.04 |

O=[N+]([O-])c1ccc([C@@H](O)/C=C/C(F)(F)F)cc1:

| conformer | shape | relative energy (kcal/mol) |
| --- | --- | --- |
| 1 | O1-N2-C4-C5 -179°; C6-C7-C8-O9 129°; C7-C8-O9-H21 -56°; C7-C8-C10-C11 -121°; C10-C11-C12-F13 120° | 0.00 |
| 2 | O1-N2-C4-C5 179°; C6-C7-C8-O9 170°; C7-C8-O9-H21 178°; C7-C8-C10-C11 121°; C10-C11-C12-F13 2° | 0.53 |
| 3 | O1-N2-C4-C5 179°; C6-C7-C8-O9 140°; C7-C8-O9-H21 -61°; C7-C8-C10-C11 11°; C10-C11-C12-F13 0° | 0.95 |
| 4 | O1-N2-C4-C5 0°; C6-C7-C8-O9 145°; C7-C8-O9-H21 -57°; C7-C8-C10-C11 111°; C10-C11-C12-F13 120° | 1.23 |

O=[N+]([O-])c1ccc([C@@H](O)/C=C\C(F)(F)F)cc1:

| conformer | shape | relative energy (kcal/mol) |
| --- | --- | --- |
| 1 | O1-N2-C4-C5 -1°; C6-C7-C8-O9 167°; C7-C8-O9-H21 -176°; C7-C8-C10-C11 122°; C10-C11-C12-F13 177° | 0.00 |
| 2 | O1-N2-C4-C5 179°; C6-C7-C8-O9 144°; C7-C8-O9-H21 -62°; C7-C8-C10-C11 104°; C10-C11-C12-F13 -146° | 1.13 |